Computed reaction enthalpies from bond strengths (gas phase, 298.15 K, bond dissociation enthalpies in kcal/mol, machine-learned potential, ±0.5 kcal/mol)

C=CSC(C=C)CC + N → C=CSC(C=C)CN + C; broken C-C in C=CSC(C=C)CC 89.8, N-H in N 107.2; formed C-N in C=CSC(C=C)CN 86.1, C-H in C 104.7; ΔH 197.0 - 190.8 = 6.2 kcal/mol